Reaction enthalpies from bond strengths, computed (gas phase, 298.15 K, bond dissociation enthalpies in kJ/mol, ±2 kJ/mol)

COC(=O)N1CCN(C=O)CC1 + N → NN1CCN(C=O)CC1 + COC=O
Broken: N-C in COC(=O)N1CCN(C=O)CC1 407, N-H in N 449
Formed: N-N in NN1CCN(C=O)CC1 271, C-H in COC=O 416
ΔH = 856 - 687 = 169 kJ/mol